Calculated conformers of C#CC[C@@H]1C[C@H]1[S@](C)=O (isolated molecules, atoms numbered as in the SMILES, hydrogens last, ±0.4 kJ/mol)

| conformer | shape | ΔE (kJ/mol) |
| --- | --- | --- |
| 1 | C2-C3-C4-C5 38°; C5-C6-S7-C8 149° | 0.00 |
| 2 | C2-C3-C4-C5 150°; C5-C6-S7-C8 146° | 0.13 |
| 3 | C2-C3-C4-C5 32°; C5-C6-S7-C8 -93° | 4.63 |
| 4 | C2-C3-C4-C5 -83°; C5-C6-S7-C8 147° | 5.11 |
| 5 | C2-C3-C4-C5 -83°; C5-C6-S7-C8 -90° | 8.07 |